Calculated positions (Å), relaxed positions (Å), forces (eV/Å, ±0.009) and work on the way back, half of force times distance (eV), distorted molecules. Atoms in the order of the SMILES, hydrogens last

# O=C(O)CC(=O)OC(=O)CC(F)(F)F

Positions:
O1 0.354 0.382 1.769
C2 1.429 -0.043 1.502
O3 2.104 -0.886 2.345
C4 2.244 0.167 0.298
C5 1.705 1.213 -0.667
O6 2.382 2.106 -1.130
O7 0.359 1.253 -0.930
C8 -0.361 -0.002 -0.849
O9 0.129 -1.060 -0.968
C10 -1.798 0.383 -0.680
C11 -2.738 -0.791 -0.738
F12 -2.476 -1.728 0.249
F13 -3.993 -0.420 -0.562
F14 -2.692 -1.396 -1.895
H15 1.561 -1.061 3.138
H16 2.374 -0.743 -0.236
H17 3.266 0.553 0.566
H18 -1.895 0.876 0.322
H19 -2.096 1.143 -1.368

Relaxed positions:
O1 0.374 0.400 1.768
C2 1.459 -0.058 1.521
O3 2.114 -0.884 2.347
C4 2.277 0.197 0.282
C5 1.718 1.231 -0.663
O6 2.373 2.107 -1.133
O7 0.366 1.201 -0.955
C8 -0.357 0.042 -0.871
O9 0.114 -1.050 -0.978
C10 -1.803 0.390 -0.667
C11 -2.723 -0.800 -0.734
F12 -2.460 -1.696 0.215
F13 -3.989 -0.399 -0.566
F14 -2.656 -1.418 -1.915
H15 1.544 -1.023 3.115
H16 2.391 -0.751 -0.242
H17 3.267 0.540 0.574
H18 -1.896 0.853 0.315
H19 -2.112 1.118 -1.414

Forces:
O1 -1.087 0.644 0.001
C2 0.920 -1.618 1.598
O3 -0.305 0.229 -0.012
C4 1.415 1.955 -0.851
C5 0.556 1.610 -0.282
O6 -0.532 -1.260 0.562
O7 -0.387 -1.996 0.092
C8 -0.253 2.836 -0.304
O9 0.480 -0.988 -0.064
C10 -0.137 -0.135 1.873
C11 0.202 -0.823 1.395
F12 -0.044 1.116 -1.115
F13 -0.509 0.483 0.304
F14 0.346 -0.647 -0.863
H15 0.158 0.289 -0.622
H16 0.092 -0.872 -0.226
H17 -1.014 -0.508 -0.069
H18 0.169 -0.577 -0.685
H19 -0.072 0.262 -0.731

Work:
O1 -0.005
C2 0.041
O3 -0.001
C4 0.059
C5 0.018
O6 0.001
O7 0.049
C8 0.065
O9 -0.008
C10 0.012
C11 0.008
F12 0.036
F13 0.003
F14 0.022
H15 0.011
H16 0.005
H17 0.003
H18 0.009
H19 0.014

Sum of the work: 0.343 eV. Energy above the relaxed shape: 0.354 eV

# O=c1ccn(-c2ccco2)cc1

Positions:
O1 -1.854 -3.874 -0.054
C2 -1.368 -2.820 0.035
C3 -0.061 -2.618 -0.405
C4 0.516 -1.313 -0.400
N5 -0.144 -0.200 0.000
C6 0.426 0.979 0.063
C7 1.746 1.479 -0.336
C8 1.700 2.772 -0.063
C9 0.537 3.091 0.373
O10 -0.324 2.022 0.415
C11 -1.464 -0.466 0.367
C12 -2.053 -1.587 0.422
H13 0.610 -3.447 -0.816
H14 1.517 -1.155 -0.720
H15 2.455 0.793 -0.745
H16 2.454 3.494 -0.295
H17 -0.016 4.057 0.689
H18 -1.941 0.483 0.794
H19 -3.091 -1.724 0.779

Relaxed positions:
O1 -1.875 -3.942 -0.012
C2 -1.356 -2.830 -0.009
C3 0.014 -2.589 -0.448
C4 0.558 -1.356 -0.428
N5 -0.146 -0.254 0.003
C6 0.469 0.999 0.006
C7 1.710 1.420 -0.347
C8 1.709 2.835 -0.107
C9 0.484 3.148 0.367
O10 -0.295 2.021 0.443
C11 -1.447 -0.416 0.427
C12 -2.047 -1.625 0.433
H13 0.599 -3.428 -0.793
H14 1.569 -1.161 -0.749
H15 2.521 0.828 -0.726
H16 2.522 3.518 -0.268
H17 0.013 4.056 0.686
H18 -1.941 0.486 0.750
H19 -3.067 -1.712 0.771

Forces:
O1 -3.165 -5.231 0.262
C2 0.851 3.590 -0.431
C3 5.021 2.817 -1.157
C4 -0.390 -3.225 -0.311
N5 -2.466 -4.335 -0.065
C6 4.119 3.909 -1.500
C7 -3.273 -6.850 0.247
C8 3.827 3.686 -1.023
C9 -6.169 4.039 2.338
O10 0.474 -0.124 0.579
C11 0.877 7.691 1.786
C12 -2.628 -4.713 0.499
H13 -1.329 1.216 0.802
H14 0.564 -0.022 -0.243
H15 0.594 0.319 -0.038
H16 0.329 0.147 0.191
H17 1.503 -1.815 -0.711
H18 0.470 -1.541 -0.949
H19 0.792 0.440 -0.277

Work:
O1 0.217
C2 -0.003
C3 0.254
C4 0.066
N5 0.119
C6 0.170
C7 0.260
C8 0.156
C9 0.272
O10 0.015
C11 0.253
C12 0.084
H13 0.028
H14 0.018
H15 0.025
H16 0.016
H17 0.024
H18 0.019
H19 0.013

Sum of the work: 2.005 eV. Energy above the relaxed shape: 1.967 eV

# CC[C@H]1CCC[C@@H](OOC)C1

Positions:
C1 -3.034 -0.157 -0.780
C2 -2.346 -0.658 0.486
C3 -1.012 0.092 0.711
C4 -0.426 -0.364 2.013
C5 0.831 0.242 2.438
C6 1.883 0.100 1.329
C7 1.383 0.527 -0.016
O8 2.310 0.358 -0.902
O9 1.887 1.064 -2.162
C10 2.077 0.130 -3.205
C11 -0.029 -0.109 -0.399
H12 -4.011 -0.597 -0.966
H13 -2.431 -0.357 -1.666
H14 -3.280 0.968 -0.778
H15 -3.022 -0.509 1.197
H16 -2.155 -1.688 0.349
H17 -1.309 1.186 0.876
H18 -0.364 -1.385 1.992
H19 -1.236 -0.317 2.874
H20 0.698 1.362 2.613
H21 1.211 -0.130 3.379
H22 2.121 -0.914 1.185
H23 2.696 0.600 1.527
H24 1.103 1.688 0.109
H25 3.132 -0.267 -3.194
H26 1.845 0.666 -4.087
H27 1.362 -0.740 -3.057
H28 -0.336 0.355 -1.311
H29 0.253 -1.156 -0.569

Relaxed positions:
C1 -3.030 -0.141 -0.851
C2 -2.335 -0.648 0.406
C3 -1.035 0.077 0.744
C4 -0.476 -0.416 2.078
C5 0.837 0.268 2.441
C6 1.872 0.103 1.332
C7 1.313 0.615 0.019
O8 2.342 0.393 -0.939
O9 1.934 1.097 -2.148
C10 2.053 0.146 -3.184
C11 0.019 -0.089 -0.350
H12 -3.991 -0.636 -0.989
H13 -2.435 -0.325 -1.743
H14 -3.213 0.933 -0.787
H15 -3.015 -0.549 1.257
H16 -2.123 -1.716 0.305
H17 -1.258 1.146 0.843
H18 -0.313 -1.498 2.006
H19 -1.214 -0.260 2.867
H20 0.654 1.332 2.608
H21 1.229 -0.137 3.374
H22 2.126 -0.954 1.213
H23 2.791 0.638 1.572
H24 1.141 1.695 0.090
H25 3.071 -0.239 -3.241
H26 1.814 0.694 -4.093
H27 1.352 -0.678 -3.046
H28 -0.341 0.303 -1.300
H29 0.233 -1.155 -0.485

Forces:
C1 -0.533 1.560 -0.803
C2 2.308 1.245 -3.896
C3 -1.683 0.938 1.027
C4 -3.300 0.851 2.593
C5 1.344 2.648 -0.372
C6 -4.094 -2.138 -0.747
C7 -6.172 4.081 2.523
O8 3.298 -0.660 -3.672
O9 0.241 -0.121 0.634
C10 0.301 -2.042 1.703
C11 2.405 0.251 0.617
H12 0.014 -0.399 0.197
H13 -0.048 0.113 -0.014
H14 0.734 -1.462 0.235
H15 -2.311 0.478 3.614
H16 0.242 -1.272 0.110
H17 0.642 -1.085 -0.697
H18 0.767 -2.965 -0.441
H19 1.299 0.584 -1.527
H20 0.002 -1.206 -0.213
H21 0.062 -0.359 0.127
H22 0.553 -1.664 0.267
H23 4.449 2.632 1.205
H24 0.716 -1.823 -0.304
H25 -1.039 0.497 -0.197
H26 -0.115 0.480 -0.943
H27 0.813 0.915 -0.365
H28 -0.212 0.107 -0.647
H29 -0.679 -0.183 -0.014

Work:
C1 0.040
C2 0.175
C3 0.029
C4 0.145
C5 0.038
C6 0.018
C7 0.440
O8 0.109
O9 0.008
C10 -0.002
C11 0.075
H12 0.006
H13 0.002
H14 0.049
H15 0.091
H16 0.019
H17 0.050
H18 0.184
H19 0.036
H20 0.019
H21 0.001
H22 0.038
H23 0.288
H24 0.010
H25 0.043
H26 0.011
H27 0.022
H28 -0.006
H29 0.006

Sum of the work: 1.946 eV. Energy above the relaxed shape: 1.891 eV

# C#CCC[C@](O)(C#N)CCO

Positions:
C1 1.289 -1.010 -4.111
C2 0.944 -0.566 -3.122
C3 0.488 0.271 -1.972
C4 0.103 -0.981 -0.927
C5 -0.550 -0.356 0.264
O6 -1.043 -1.440 0.940
C7 -1.609 0.580 0.071
N8 -2.448 1.509 -0.289
C9 0.506 0.127 1.211
C10 -0.026 0.949 2.516
O11 -0.715 0.180 3.243
H12 1.616 -1.416 -5.150
H13 1.255 0.793 -1.602
H14 -0.266 0.903 -2.123
H15 0.839 -1.683 -0.787
H16 -0.811 -1.478 -1.389
H17 -1.240 -1.266 2.045
H18 1.153 0.963 0.552
H19 1.344 -0.443 1.506
H20 0.796 1.450 2.884
H21 -0.668 1.850 2.139
H22 -1.001 0.514 3.901

Relaxed positions:
C1 1.348 -0.984 -4.201
C2 0.954 -0.446 -3.198
C3 0.472 0.171 -1.965
C4 0.018 -0.890 -0.963
C5 -0.532 -0.343 0.355
O6 -1.073 -1.458 1.029
C7 -1.611 0.641 0.069
N8 -2.426 1.437 -0.136
C9 0.552 0.343 1.196
C10 0.030 1.040 2.434
O11 -0.634 0.072 3.249
H12 1.693 -1.451 -5.090
H13 1.272 0.783 -1.546
H14 -0.356 0.843 -2.200
H15 0.844 -1.553 -0.713
H16 -0.766 -1.503 -1.408
H17 -1.192 -1.199 1.952
H18 1.074 1.085 0.591
H19 1.268 -0.433 1.475
H20 0.862 1.485 2.982
H21 -0.665 1.833 2.152
H22 -1.131 0.526 3.931

Forces:
C1 3.393 -4.584 -10.026
C2 -2.861 5.440 6.838
C3 1.003 -8.095 0.104
C4 -4.603 4.271 -3.432
C5 2.942 -1.982 3.071
O6 -3.006 -2.681 5.422
C7 -7.129 8.756 -4.067
N8 6.436 -7.355 3.010
C9 1.614 7.184 -0.477
C10 1.178 4.031 -8.195
O11 2.362 -11.228 -8.495
H12 -0.829 0.897 2.828
H13 3.134 1.838 1.453
H14 -3.332 1.958 -0.983
H15 1.796 -1.103 0.781
H16 1.428 0.195 0.014
H17 0.950 -0.156 -4.843
H18 -1.620 -1.415 1.767
H19 0.087 -1.873 0.113
H20 2.164 0.543 1.623
H21 0.807 -1.301 0.116
H22 -5.917 6.662 13.378

Work:
C1 0.492
C2 0.052
C3 0.397
C4 0.452
C5 0.153
O6 0.310
C7 0.278
N8 0.566
C9 0.817
C10 0.552
O11 0.676
H12 0.037
H13 0.058
H14 0.129
H15 -0.038
H16 0.030
H17 0.243
H18 0.012
H19 -0.014
H20 0.160
H21 0.013
H22 0.625

Sum of the work: 6.001 eV. Energy above the relaxed shape: 6.096 eV

# O=C[C@H](O)CC(=O)O

Positions:
O1 -1.882 1.076 0.823
C2 -0.813 0.898 1.353
C3 0.045 -0.335 1.114
O4 1.423 -0.015 1.335
C5 -0.190 -0.901 -0.277
C6 0.259 0.065 -1.335
O7 0.900 1.069 -1.126
O8 -0.110 -0.313 -2.565
H9 -0.385 1.621 2.067
H10 -0.270 -1.077 1.852
H11 1.692 0.559 0.714
H12 0.367 -1.828 -0.406
H13 -1.245 -1.118 -0.431
H14 0.234 0.353 -3.175

Relaxed positions:
O1 -1.882 1.076 0.823
C2 -0.813 0.898 1.353
C3 0.045 -0.335 1.114
O4 1.400 -0.065 1.389
C5 -0.190 -0.901 -0.277
C6 0.259 0.065 -1.335
O7 0.900 1.069 -1.126
O8 -0.110 -0.313 -2.565
H9 -0.385 1.621 2.067
H10 -0.270 -1.077 1.852
H11 1.692 0.559 0.714
H12 0.367 -1.828 -0.406
H13 -1.245 -1.118 -0.431
H14 0.234 0.353 -3.175

Forces:
O1 0.047 -0.006 0.024
C2 -0.069 -0.009 -0.006
C3 0.678 0.509 -0.404
O4 -2.128 -3.758 3.953
C5 -0.039 -0.031 0.031
C6 0.061 0.121 0.012
O7 -0.083 -0.052 -0.090
O8 0.005 -0.012 -0.009
H9 0.000 0.005 -0.002
H10 0.320 0.040 0.076
H11 1.241 3.212 -3.596
H12 -0.003 0.003 0.004
H13 -0.022 -0.010 -0.008
H14 -0.010 -0.011 0.015

Work:
O1 0.000
C2 0.000
C3 0.000
O4 0.225
C5 0.000
C6 0.000
O7 0.000
O8 0.000
H9 0.000
H10 0.000
H11 0.000
H12 0.000
H13 0.000
H14 0.000

Sum of the work: 0.225 eV. Energy above the relaxed shape: 0.208 eV